## Reaction energies (calculated, gas phase, 298.15 K, ±3 kJ/mol)

reaction                                                                                                type                                          heat of reaction (kJ/mol)  Gibbs energy of reaction (kJ/mol)
Fc1ccc(C2C=CCC2)cc1 + hydrogen bromide, Br = Fc1ccc(C2CCCC2Br)cc1                                       addition of hydrogen bromide to the C=C bond  -65                        -18
Fc1ccc(C2CCC=C2C(F)(F)F)cc1 + chlorine, ClCl = Fc1ccc(C2CC(Cl)C=C2C(F)(F)F)cc1 + hydrogen chloride, Cl  chlorination of a saturated carbon            -124                       -121
N#CC1=CCCC1 + chlorine, ClCl = N#CC1=CC(Cl)CC1 + hydrogen chloride, Cl                                  chlorination of a saturated carbon            -124                       -122